Calculated effects of one substituent (isolated molecules, 298.15 K, machine-learned potential, ±0.6 kcal/mol)

Addition of water to the C≡N bond with O

| substituent | molecule | product | reaction enthalpy (kcal/mol) |
| --- | --- | --- | --- |
| methoxycarbonyl | COC(=O)CC(N)(C#N)CCl | COC(=O)CC(N)(CCl)C(N)=O | -25.7 |
| chloro | N#CC(N)(CCl)CCl | NC(=O)C(N)(CCl)CCl | -24.8 |
| propynyl | CC#CCC(N)(C#N)CCl | CC#CCC(N)(CCl)C(N)=O | -23.2 |
| H | CC(N)(C#N)CCl | CC(N)(CCl)C(N)=O | -22.4 |
| 4-methylphenyl | Cc1ccc(CC(N)(C#N)CCl)cc1 | Cc1ccc(CC(N)(CCl)C(N)=O)cc1 | -21.9 |
| cyclopropyl | N#CC(N)(CCl)CC1CC1 | NC(=O)C(N)(CCl)CC1CC1 | -21.0 |
| ethyl | CCCC(N)(C#N)CCl | CCCC(N)(CCl)C(N)=O | -20.3 |

Proton affinity

| substituent | molecule | product | proton affinity (kcal/mol) |
| --- | --- | --- | --- |
| chloro | FC(F)(F)COCOCCl | FC(F)(F)COC[OH+]CCl | 181.3 |
| bromo | FC(F)(F)COCOCBr | FC(F)(F)COC[OH+]CBr | 181.5 |
| H | COCOCC(F)(F)F | C[OH+]COCC(F)(F)F | 187.4 |
| 4-cyanophenyl | N#Cc1ccc(COCOCC(F)(F)F)cc1 | N#Cc1ccc(C[OH+]COCC(F)(F)F)cc1 | 190.8 |
| chloromethyl | FC(F)(F)COCOCCCl | FC(F)(F)COC[OH+]CCCl | 192.1 |
| methoxycarbonyl | COC(=O)COCOCC(F)(F)F | COC(=O)C[OH+]COCC(F)(F)F | 192.7 |
| dimethylphosphino | CP(C)COCOCC(F)(F)F | CP(C)C[OH+]COCC(F)(F)F | 192.7 |